Geometry of O=C(CO)C(=O)CCF, C5H7FO3 (calculated, isolated molecules, Å, at the energy minimum)

Rotational constants (GHz): 3.936, 0.774, 0.708

16
O=C(CO)C(=O)CCF
C 0.2013 -2.3255 0.6982
O -1.6274 -1.1283 -0.2344
F 1.3262 2.1907 -1.7484
H 0.0381 3.4689 -0.8926
H -1.1224 1.7639 0.4176
C 0.5677 2.5513 -0.6450
H -0.9804 1.1679 -1.2161
H 1.2514 2.7264 0.1827
H -1.4672 -3.1438 0.2421
O 1.4101 0.2192 0.6751
H 0.5285 -2.1307 1.7228
C -0.3993 1.4381 -0.3356
C -0.4902 -1.0949 0.1811
C 0.2966 0.2164 0.2052
H 1.1079 -2.4796 0.1056
O -0.6407 -3.4399 0.6417